Distorted molecules: computed positions (Å), relaxed positions (Å), forces (eV/Å, ±0.009) and work on the way back, half of force times distance (eV); atoms in the order of the SMILES, hydrogens last

C=CC(=O)CC(=O)CF

16
positions, relaxed positions, forces, work
C 1.776 1.643 -1.363 1.788 1.664 -1.342 0.035 1.315 0.022 0.014
C 1.777 0.342 -1.138 1.797 0.351 -1.102 -0.435 0.006 0.845 0.011
C 0.856 -0.296 -0.156 0.860 -0.332 -0.186 0.531 -1.484 -1.103 0.044
O 0.953 -1.507 0.012 0.950 -1.528 0.005 -0.176 0.730 0.254 -0.008
C -0.197 0.510 0.544 -0.202 0.488 0.528 -0.598 -0.913 0.033 0.011
C -1.117 -0.420 1.328 -1.085 -0.414 1.355 1.223 0.523 3.347 0.066
O -1.109 -0.429 2.575 -1.088 -0.399 2.563 -0.113 0.111 -2.534 0.016
C -1.992 -1.389 0.636 -1.981 -1.387 0.619 0.408 -0.622 -1.508 0.014
F -2.063 -1.062 -0.727 -2.071 -1.063 -0.723 -0.197 -0.047 0.364 0.002
H 1.062 2.317 -0.884 1.074 2.327 -0.874 0.198 -0.253 -0.143 -0.001
H 2.530 2.120 -1.981 2.503 2.111 -2.017 -0.209 -0.151 -0.082 0.005
H 2.511 -0.285 -1.597 2.517 -0.305 -1.572 0.171 -0.486 -0.091 0.004
H 0.278 1.215 1.193 0.270 1.210 1.193 0.074 0.425 0.576 -0.001
H -0.790 1.025 -0.190 -0.798 1.023 -0.212 -0.180 0.389 -0.417 0.005
H -1.574 -2.408 0.679 -1.554 -2.384 0.709 -0.113 0.502 0.269 0.009
H -2.971 -1.348 1.063 -2.977 -1.361 1.055 -0.617 -0.046 0.170 0.001

Sum of the work: 0.193 eV. Energy above the relaxed shape: 0.195 eV

O=C(/C=C(/O)Br)CC1CC1

19
positions, relaxed positions, forces, work
O -0.144 -1.535 -0.801 -0.144 -1.535 -0.801 -0.079 -0.072 -0.083 0.000
C 0.483 -0.738 -0.135 0.483 -0.738 -0.135 0.155 0.035 0.135 0.000
C 1.591 -1.105 0.766 1.591 -1.105 0.766 0.108 0.501 0.154 0.000
C 2.043 -2.338 1.017 2.043 -2.338 1.017 1.164 2.773 1.298 0.000
O 3.062 -2.537 1.870 3.062 -2.537 1.870 0.407 0.391 0.395 0.000
Br 1.419 -3.790 0.321 1.365 -3.916 0.260 -1.696 -3.710 -1.862 0.336
C 0.188 0.750 -0.179 0.188 0.750 -0.179 0.008 0.028 -0.011 0.000
C -0.991 1.100 -1.034 -0.991 1.100 -1.034 0.009 0.004 -0.030 0.000
C -2.362 1.080 -0.431 -2.362 1.080 -0.431 0.012 -0.009 0.038 0.000
C -1.713 2.392 -0.783 -1.713 2.392 -0.783 0.004 0.029 0.003 0.000
H 2.100 -0.308 1.293 2.100 -0.308 1.293 -0.043 0.034 -0.022 0.000
H 3.244 -3.480 1.929 3.244 -3.480 1.929 -0.009 0.031 -0.008 0.000
H 1.097 1.254 -0.526 1.097 1.254 -0.526 -0.014 -0.013 0.004 0.000
H 0.033 1.096 0.848 0.033 1.096 0.848 -0.003 0.000 0.007 0.000
H -0.921 0.773 -2.061 -0.921 0.773 -2.061 -0.006 0.000 0.013 0.000
H -2.440 0.823 0.616 -2.440 0.823 0.616 0.000 0.007 -0.017 0.000
H -3.179 0.736 -1.044 -3.179 0.736 -1.044 -0.017 -0.008 -0.009 0.000
H -1.361 3.012 0.029 -1.361 3.012 0.029 -0.007 -0.008 -0.014 0.000
H -2.097 2.937 -1.633 -2.097 2.937 -1.633 0.007 -0.013 0.012 0.000

Sum of the work: 0.336 eV. Energy above the relaxed shape: 0.298 eV

C=CC/C=C/c1cccc(-c2ccco2)c1

30
positions, relaxed positions, forces, work
C 0.933 -2.918 -4.470 0.919 -2.901 -4.473 0.295 1.339 -0.046 0.009
C 1.562 -2.056 -3.666 1.552 -2.059 -3.658 0.136 -0.707 0.590 0.003
C 2.009 -2.408 -2.253 1.978 -2.395 -2.257 -1.410 0.992 -0.888 0.030
C 1.328 -1.562 -1.244 1.297 -1.523 -1.246 0.599 1.568 0.695 0.021
C 1.955 -0.653 -0.455 1.944 -0.681 -0.432 -1.910 -1.069 -0.214 0.023
C 1.325 0.203 0.574 1.338 0.197 0.577 1.762 0.134 0.159 0.011
C 2.173 0.839 1.551 2.166 0.830 1.505 0.436 -1.964 -2.700 0.069
C 1.664 1.633 2.491 1.629 1.654 2.490 -1.530 0.503 0.313 0.032
C 0.291 1.841 2.535 0.262 1.861 2.558 -1.319 1.637 2.072 0.059
C -0.580 1.248 1.657 -0.586 1.242 1.631 0.570 -1.094 -1.965 0.027
C -2.014 1.456 1.666 -2.023 1.464 1.697 0.449 0.132 0.688 0.009
C -2.794 2.117 2.538 -2.826 2.149 2.561 -1.956 1.216 0.935 0.062
C -4.181 1.994 2.075 -4.165 1.985 2.091 3.568 -1.414 -1.411 0.024
C -4.037 1.225 0.947 -4.079 1.215 0.979 -2.637 0.742 0.995 0.068
O -2.795 0.893 0.708 -2.786 0.888 0.724 1.806 -0.620 -0.747 0.004
C -0.015 0.433 0.623 -0.040 0.420 0.648 -2.012 0.000 0.359 0.030
H 0.674 -3.896 -4.164 0.679 -3.908 -4.160 -0.150 -0.847 0.279 0.005
H 0.644 -2.591 -5.450 0.628 -2.608 -5.471 -0.125 -0.099 -0.308 0.005
H 1.800 -1.056 -3.998 1.775 -1.053 -3.997 -0.037 0.108 -0.097 0.001
H 3.043 -2.266 -2.175 3.059 -2.275 -2.161 1.692 0.068 0.145 0.014
H 1.763 -3.416 -2.054 1.745 -3.445 -2.062 -0.115 -1.293 0.076 0.019
H 0.268 -1.592 -1.225 0.215 -1.597 -1.204 -0.910 -0.283 0.048 0.025
H 2.994 -0.667 -0.534 3.028 -0.643 -0.489 1.739 0.356 0.141 0.037
H 3.237 0.665 1.458 3.235 0.671 1.457 0.026 0.025 0.124 0.000
H 2.290 2.118 3.163 2.282 2.137 3.203 0.887 0.754 1.149 0.027
H -0.156 2.525 3.326 -0.151 2.506 3.320 0.781 -0.926 -1.036 0.014
H -2.527 2.712 3.413 -2.506 2.696 3.429 0.232 -0.445 -0.438 0.002
H -5.034 2.374 2.499 -5.066 2.383 2.522 -1.720 0.746 0.789 0.040
H -4.792 0.825 0.293 -4.805 0.829 0.290 0.143 -0.014 -0.166 -0.001
H -0.721 -0.049 -0.085 -0.703 -0.038 -0.071 0.709 0.455 0.461 0.012

Sum of the work: 0.681 eV. Energy above the relaxed shape: 0.672 eV

C=CO[C@H](/C=C/[N+](=O)[O-])c1ccc(N)cc1

28
positions, relaxed positions, forces, work
C -0.348 0.414 -3.171 -0.348 0.414 -3.171 0.020 -0.014 0.019 0.000
C 0.026 -0.819 -2.832 0.026 -0.819 -2.832 -0.055 -0.125 -0.047 0.000
O 0.680 -1.217 -1.707 0.680 -1.217 -1.707 -0.908 0.115 -1.180 0.000
C 1.070 -0.202 -0.801 1.070 -0.202 -0.801 -1.587 -0.126 -1.811 0.000
C 1.977 -0.927 0.000 2.061 -0.795 0.149 2.553 8.936 6.132 1.154
C 2.414 -2.073 0.151 2.414 -2.073 0.151 0.847 -6.477 -1.105 0.000
N 3.357 -2.563 1.147 3.357 -2.563 1.147 0.152 0.387 0.277 0.000
O 3.842 -1.779 1.949 3.842 -1.779 1.949 -0.089 -0.016 -0.102 0.000
O 3.600 -3.763 1.103 3.600 -3.763 1.103 -0.100 0.161 -0.076 0.000
C -0.093 0.374 -0.022 -0.093 0.374 -0.022 0.065 0.012 0.176 0.000
C -0.112 1.719 0.330 -0.112 1.719 0.330 0.006 -0.046 -0.037 0.000
C -1.151 2.243 1.088 -1.151 2.243 1.088 0.011 0.031 -0.015 0.000
C -2.199 1.423 1.508 -2.199 1.423 1.508 -0.048 0.007 0.027 0.000
N -3.280 1.955 2.210 -3.280 1.955 2.210 0.030 -0.031 -0.013 0.000
C -2.181 0.072 1.150 -2.181 0.072 1.150 0.020 -0.005 -0.020 0.000
C -1.136 -0.445 0.402 -1.136 -0.445 0.402 0.011 -0.020 -0.010 0.000
H -0.203 1.278 -2.543 -0.203 1.278 -2.543 -0.004 0.004 0.002 0.000
H -0.846 0.548 -4.117 -0.846 0.548 -4.117 0.002 0.010 -0.010 0.000
H -0.165 -1.672 -3.466 -0.165 -1.672 -3.466 -0.013 -0.005 -0.039 0.000
H 1.562 0.607 -1.354 1.562 0.607 -1.354 0.153 -0.043 0.129 0.000
H 2.481 -0.134 0.895 2.481 -0.134 0.895 -1.347 -2.166 -2.437 0.000
H 2.072 -2.841 -0.519 2.072 -2.841 -0.519 0.263 -0.609 0.129 0.000
H 0.688 2.373 0.005 0.688 2.373 0.005 0.017 0.006 0.008 0.000
H -1.156 3.294 1.346 -1.156 3.294 1.346 0.000 0.000 0.000 0.000
H -3.069 2.784 2.739 -3.069 2.784 2.739 0.007 0.017 -0.002 0.000
H -3.789 1.285 2.761 -3.789 1.285 2.761 -0.002 -0.002 -0.003 0.000
H -2.994 -0.571 1.460 -2.994 -0.571 1.460 -0.005 -0.011 0.003 0.000
H -1.134 -1.493 0.134 -1.134 -1.493 0.134 0.004 0.012 0.007 0.000

Sum of the work: 1.154 eV. Energy above the relaxed shape: 1.291 eV

CC(C)[C@H](C=O)/C=C\[S@@](C)=O

25
positions, relaxed positions, forces, work
C 2.064 -0.639 0.508 2.067 -0.653 0.485 -2.584 -0.548 4.083 -0.047
C 1.401 0.636 0.733 1.546 0.776 0.553 11.534 4.489 -1.487 1.284
C 1.581 1.293 2.048 1.441 1.250 1.998 -12.926 0.080 -4.504 1.016
C 0.362 0.809 -0.089 0.205 0.916 -0.211 -9.271 3.531 -6.414 1.308
C -0.090 2.395 -0.354 -0.106 2.383 -0.363 -2.885 -3.874 3.288 0.032
O -1.099 2.978 -0.055 -1.106 2.933 0.030 -0.192 -0.630 0.258 0.026
C -0.863 0.100 0.424 -0.928 0.201 0.459 0.755 4.621 4.177 0.282
C -1.334 -0.989 -0.008 -1.466 -0.976 0.133 -6.065 -3.420 2.258 0.537
S -0.977 -2.078 -1.189 -0.963 -2.082 -1.161 -0.049 -3.277 -2.462 -0.028
C -2.585 -2.225 -2.151 -2.571 -2.140 -1.967 -1.437 10.759 12.961 1.640
O -0.049 -1.560 -2.176 -0.050 -1.400 -2.109 1.753 1.003 -1.013 0.045
H 1.366 -1.365 0.934 1.401 -1.328 1.025 0.390 -0.546 0.813 0.034
H 2.986 -0.680 0.926 3.052 -0.718 0.949 2.631 -0.399 1.524 0.112
H 2.095 -0.994 -0.401 2.138 -1.001 -0.544 0.299 -0.912 -5.278 0.387
H 2.321 1.553 0.238 2.259 1.423 0.029 -1.799 -2.211 -0.143 0.214
H 0.877 0.643 2.499 0.794 0.589 2.575 -0.917 -0.782 2.395 0.150
H 0.924 2.230 2.119 1.041 2.261 2.073 1.369 -0.786 -0.415 0.077
H 2.276 1.341 2.624 2.423 1.241 2.469 9.128 0.336 5.408 0.235
H 0.328 0.559 -1.343 0.365 0.519 -1.214 1.207 0.011 3.507 0.248
H 0.600 2.845 -0.872 0.688 2.962 -0.870 4.289 2.670 -3.049 0.342
H -1.388 0.473 1.465 -1.360 0.710 1.313 1.618 -0.556 -2.723 0.164
H -2.233 -1.438 0.686 -2.264 -1.400 0.732 2.031 0.762 -1.888 -0.060
H -2.842 -1.044 -2.300 -2.821 -1.135 -2.301 0.403 -3.075 -0.212 0.144
H -2.481 -2.742 -2.872 -2.466 -2.812 -2.814 1.235 -6.947 -9.198 -0.014
H -3.133 -2.530 -1.208 -3.316 -2.523 -1.273 -0.520 -0.296 -1.888 0.108

Sum of the work: 8.235 eV. Energy above the relaxed shape: 8.201 eV